# Proton affinities (calculated, isolated molecules, 298.15 K, ±0.02 eV)

## dimethyl sulfone (CS(C)(=O)=O)

ion formed: atom; proton affinity (eV)
CS(C)(=O)=[OH+]: O; 8.270

## C[Si](C)(C)CS(C)(=O)=O

C[Si](C)(C)CS(C)(=O)=[OH+]: O; 8.724

## Cc1ccc(CS(C)(=O)=O)cc1

Cc1ccc(CS(C)(=O)=[OH+])cc1: O; 8.661

## CC#CCS(C)=O

CC#CCS(C)=[OH+]: O; 9.293

## CC(=O)CCS(C)=O

CC(=O)CCS(C)=[OH+]: O; 9.581

## CS(=O)CBr

CS(=[OH+])CBr: O; 8.929

## CS(=O)CC(C)(C)C

CS(=[OH+])CC(C)(C)C: O; 9.400

## CS(=O)CC(F)(F)F

CS(=[OH+])CC(F)(F)F: O; 8.770

## CS(=O)CC(F)F

CS(=[OH+])CC(F)F: O; 8.959

## CS(=O)CC1CCC1

CS(=[OH+])CC1CCC1: O; 9.350

## CS(=O)CF

CS(=[OH+])CF: O; 8.844

## CS(=O)COC(F)(F)F

CS(=[OH+])COC(F)(F)F: O; 8.837